Bond strengths (calculated, isolated molecules, 298.15 K, ±2 kJ/mol)

**CC1CCCCC1CO**

bond	radicals formed	bond dissociation enthalpy (kJ/mol)
O-H	CC1CCCCC1C[O] + hydrogen atom ([H])	435.7
C-H	[CH2]C1CCCCC1CO + hydrogen atom ([H])	422.1
C-H	CC1CCC[CH]C1CO + hydrogen atom ([H])	415.5
C-H	CC1[CH]CCCC1CO + hydrogen atom ([H])	415.0
C-H	CC1C[CH]CCC1CO + hydrogen atom ([H])	414.4
C-H	CC1CC[CH]CC1CO + hydrogen atom ([H])	414.0
C-H	CC1CCCC[C]1CO + hydrogen atom ([H])	411.3
C-H	C[C]1CCCCC1CO + hydrogen atom ([H])	405.8
C-H	CC1CCCCC1[CH]O + hydrogen atom ([H])	396.6
C-O	[CH2]C1CCCCC1C + hydroxyl radical ([OH])	392.5
C-C	methyl radical ([CH3]) + OCC1[CH]CCCC1	369.6
C-C	CC1[CH]CCCC1 + [CH2]O	355.5

**CC1CCCCC1F**

bond	radicals formed	bond dissociation enthalpy (kJ/mol)
C-F	CC1[CH]CCCC1 + fluorine atom ([F])	484.1
C-H	[CH2]C1CCCCC1F + hydrogen atom ([H])	426.4
C-H	CC1CCC[CH]C1F + hydrogen atom ([H])	420.5
C-H	CC1C[CH]CCC1F + hydrogen atom ([H])	415.3
C-H	CC1[CH]CCCC1F + hydrogen atom ([H])	414.9
C-H	CC1CC[CH]CC1F + hydrogen atom ([H])	414.5
C-H	CC1CCCC[C]1F + hydrogen atom ([H])	412.7
C-H	C[C]1CCCCC1F + hydrogen atom ([H])	409.5
C-C	methyl radical ([CH3]) + FC1[CH]CCCC1	378.0

**CC1CCCCC1N**

bond	radicals formed	bond dissociation enthalpy (kJ/mol)
C-H	[CH2]C1CCCCC1N + hydrogen atom ([H])	423.9
N-H	CC1CCCCC1[NH] + hydrogen atom ([H])	418.5
C-H	CC1CCC[CH]C1N + hydrogen atom ([H])	416.5
C-H	CC1C[CH]CCC1N + hydrogen atom ([H])	415.8
C-H	CC1[CH]CCCC1N + hydrogen atom ([H])	414.7
C-H	CC1CC[CH]CC1N + hydrogen atom ([H])	414.1
C-H	C[C]1CCCCC1N + hydrogen atom ([H])	410.2
C-H	CC1CCCC[C]1N + hydrogen atom ([H])	382.4
C-C	methyl radical ([CH3]) + NC1[CH]CCCC1	374.7
C-N	CC1[CH]CCCC1 + amino radical ([NH2])	361.8

**CC1CCCCC1O**

bond	radicals formed	bond dissociation enthalpy (kJ/mol)
O-H	CC1CCCCC1[O] + hydrogen atom ([H])	441.8
C-H	[CH2]C1CCCCC1O + hydrogen atom ([H])	425.8
C-H	CC1CCC[CH]C1O + hydrogen atom ([H])	418.4
C-H	CC1C[CH]CCC1O + hydrogen atom ([H])	414.9
C-H	CC1[CH]CCCC1O + hydrogen atom ([H])	414.7
C-H	CC1CC[CH]CC1O + hydrogen atom ([H])	414.3
C-H	C[C]1CCCCC1O + hydrogen atom ([H])	411.1
C-O	CC1[CH]CCCC1 + hydroxyl radical ([OH])	401.8
C-H	CC1CCCC[C]1O + hydrogen atom ([H])	395.1
C-C	methyl radical ([CH3]) + OC1[CH]CCCC1	375.6

**CCC1CCCCC1C**

bond	radicals formed	bond dissociation enthalpy (kJ/mol)
C-H	[CH2]C1CCCCC1CC + hydrogen atom ([H])	423.6
C-H	[CH2]CC1CCCCC1C + hydrogen atom ([H])	422.2
C-H	CCC1CCC[CH]C1C + hydrogen atom ([H])	414.0
C-H	CCC1CC[CH]CC1C + hydrogen atom ([H])	414.0
C-H	CCC1C[CH]CCC1C + hydrogen atom ([H])	413.4
C-H	CCC1[CH]CCCC1C + hydrogen atom ([H])	412.4
C-H	C[CH]C1CCCCC1C + hydrogen atom ([H])	408.0
C-H	CCC1CCCC[C]1C + hydrogen atom ([H])	407.2
C-H	CC[C]1CCCCC1C + hydrogen atom ([H])	405.7
C-C	methyl radical ([CH3]) + [CH2]C1CCCCC1C	369.7
C-C	CCC1[CH]CCCC1 + methyl radical ([CH3])	367.1
C-C	ethyl radical ([CH2]C) + CC1[CH]CCCC1	361.5

**CCC1CCCCC1F**

bond	radicals formed	bond dissociation enthalpy (kJ/mol)
C-F	CCC1[CH]CCCC1 + fluorine atom ([F])	482.7
C-H	[CH2]CC1CCCCC1F + hydrogen atom ([H])	423.2
C-H	CCC1CCC[CH]C1F + hydrogen atom ([H])	419.2
C-H	CCC1C[CH]CCC1F + hydrogen atom ([H])	415.0
C-H	C[CH]C1CCCCC1F + hydrogen atom ([H])	414.6
C-H	CCC1CC[CH]CC1F + hydrogen atom ([H])	414.6
C-H	CCC1[CH]CCCC1F + hydrogen atom ([H])	413.6
C-H	CCC1CCCC[C]1F + hydrogen atom ([H])	412.2
C-H	CC[C]1CCCCC1F + hydrogen atom ([H])	408.7
C-C	methyl radical ([CH3]) + [CH2]C1CCCCC1F	373.2
C-C	ethyl radical ([CH2]C) + FC1[CH]CCCC1	371.0

**CCC1CCCCC1N**

bond	radicals formed	bond dissociation enthalpy (kJ/mol)
C-H	[CH2]CC1CCCCC1N + hydrogen atom ([H])	421.2
N-H	CCC1CCCCC1[NH] + hydrogen atom ([H])	418.6
C-H	CCC1CCC[CH]C1N + hydrogen atom ([H])	414.6
C-H	CCC1CC[CH]CC1N + hydrogen atom ([H])	414.0
C-H	CCC1C[CH]CCC1N + hydrogen atom ([H])	413.8
C-H	CCC1[CH]CCCC1N + hydrogen atom ([H])	412.6
C-H	C[CH]C1CCCCC1N + hydrogen atom ([H])	410.2
C-H	CC[C]1CCCCC1N + hydrogen atom ([H])	406.3
C-H	CCC1CCCC[C]1N + hydrogen atom ([H])	381.0
C-C	methyl radical ([CH3]) + [CH2]C1CCCCC1N	368.2
C-C	ethyl radical ([CH2]C) + NC1[CH]CCCC1	365.3
C-N	CCC1[CH]CCCC1 + amino radical ([NH2])	357.9

**CCC1CCCCC1S**

bond	radicals formed	bond dissociation enthalpy (kJ/mol)
C-H	[CH2]CC1CCCCC1S + hydrogen atom ([H])	422.4
C-H	CCC1CC[CH]CC1S + hydrogen atom ([H])	414.6
C-H	CCC1C[CH]CCC1S + hydrogen atom ([H])	414.5
C-H	CCC1CCC[CH]C1S + hydrogen atom ([H])	414.5
C-H	CCC1[CH]CCCC1S + hydrogen atom ([H])	412.5
C-H	C[CH]C1CCCCC1S + hydrogen atom ([H])	411.5
C-H	CC[C]1CCCCC1S + hydrogen atom ([H])	399.7
C-H	CCC1CCCC[C]1S + hydrogen atom ([H])	392.0
C-C	methyl radical ([CH3]) + [CH2]C1CCCCC1S	371.2
S-H	CCC1CCCCC1[S] + hydrogen atom ([H])	363.9
C-C	ethyl radical ([CH2]C) + SC1[CH]CCCC1	362.5
C-S	CCC1[CH]CCCC1 + sulfanyl radical ([SH])	310.5